Reaction enthalpies from bond strengths (computed, gas phase, 298.15 K, bond dissociation enthalpies in kJ/mol, ±2 kJ/mol)

O=CCC(=O)NCC(=O)O + ammonia (N) → NC(=O)NCC(=O)O + acetaldehyde (CC=O): ΔH -20 kJ/mol
  broken: C-C in O=CCC(=O)NCC(=O)O 339, N-H in ammonia (N) 449
  formed: C-N in NC(=O)NCC(=O)O 409, C-H in acetaldehyde (CC=O) 399